**Electron affinities of radicals, calculated (isolated molecules, 298.15 K, ±0.5 kcal/mol)**

radical              anion                 electron affinity (kcal/mol)
[CH2]C(=O)NC(=O)CCl  [CH2-]C(=O)NC(=O)CCl  56.5
CC(=O)[N]C(=O)CCl    CC(=O)[N-]C(=O)CCl    88.2
CC(=O)NC(=O)[CH]Cl   CC(=O)NC(=O)[CH-]Cl   54.8
[CH2]C(=O)NC(C)=O    [CH2-]C(=O)NC(C)=O    52.0
CC(=O)[N]C(C)=O      CC(=O)[N-]C(C)=O      78.2
[CH2]C(=O)O          [CH2-]C(=O)O          41.4
CC([O])=O            acetate (CC(=O)[O-])  75.1
[CH2]C(=O)OC(=O)CBr  [CH2-]C(=O)OC(=O)CBr  64.5
CC(=O)OC(=O)[CH]Br   CC(=O)OC(=O)[CH-]Br   63.0